A distorted molecule: computed positions (Å), relaxed positions (Å), forces (kcal/mol/Å, ±0.2) and work on the way back, half of force times distance (kcal/mol); atoms in the order of the SMILES, hydrogens last

CC(=O)N[C@@H]1CC[C@H](C(=O)O)C1

| atom | x (Å) | y (Å) | z (Å) | x0 (Å) | y0 (Å) | z0 (Å) | Fx (kcal/mol/Å) | Fy (kcal/mol/Å) | Fz (kcal/mol/Å) | work (kcal/mol) |
| --- | --- | --- | --- | --- | --- | --- | --- | --- | --- | --- |
| C1 | -2.622 | -1.995 | -0.819 | -2.640 | -1.980 | -0.785 | -49.7 | -27.6 | 18.2 | 0.5 |
| C2 | -2.226 | -1.123 | 0.310 | -2.126 | -1.092 | 0.322 | 178.5 | -16.4 | -70.7 | 8.2 |
| O3 | -2.879 | -0.604 | 1.089 | -2.869 | -0.599 | 1.157 | -119.0 | 56.3 | 102.6 | 3.0 |
| N4 | -0.795 | -0.844 | 0.385 | -0.789 | -0.872 | 0.324 | -49.2 | -59.5 | -58.4 | 2.5 |
| C5 | -0.165 | -0.034 | 1.359 | -0.172 | 0.001 | 1.306 | -20.8 | 55.9 | -45.6 | 2.3 |
| C6 | -0.478 | 1.507 | 0.979 | -0.428 | 1.474 | 0.991 | 64.5 | -35.5 | 20.3 | 2.3 |
| C7 | 0.505 | 1.733 | -0.223 | 0.493 | 1.755 | -0.200 | 11.7 | 22.5 | 81.6 | 1.1 |
| C8 | 1.747 | 0.828 | 0.074 | 1.733 | 0.834 | 0.025 | -74.8 | -37.8 | -72.8 | 2.2 |
| C9 | 1.928 | 0.094 | -1.265 | 2.017 | 0.079 | -1.240 | 68.9 | 31.2 | 17.9 | 3.1 |
| O10 | 1.536 | -0.992 | -1.555 | 1.547 | -0.993 | -1.544 | -18.6 | -14.9 | -10.6 | -0.2 |
| O11 | 2.839 | 0.783 | -2.079 | 2.837 | 0.755 | -2.064 | -24.8 | -59.8 | -30.4 | 0.6 |
| C12 | 1.331 | -0.106 | 1.149 | 1.347 | -0.097 | 1.192 | 10.8 | -10.1 | 81.5 | 1.8 |
| H13 | -1.860 | -2.466 | -1.392 | -1.843 | -2.444 | -1.361 | 18.6 | -2.7 | -5.4 | 0.0 |
| H14 | -3.287 | -1.437 | -1.462 | -3.259 | -1.381 | -1.449 | -1.9 | 5.0 | -6.2 | 0.1 |
| H15 | -3.276 | -2.795 | -0.367 | -3.270 | -2.750 | -0.347 | 15.7 | 15.2 | -11.9 | 0.3 |
| H16 | -0.261 | -1.204 | -0.403 | -0.209 | -1.260 | -0.403 | 2.1 | 4.4 | 12.5 | -0.1 |
| H17 | -0.594 | -0.299 | 2.292 | -0.543 | -0.274 | 2.292 | 4.0 | -1.9 | 27.6 | 0.1 |
| H18 | -1.489 | 1.649 | 0.772 | -1.477 | 1.669 | 0.784 | -37.1 | 4.1 | -11.7 | -0.3 |
| H19 | -0.215 | 2.098 | 1.866 | -0.131 | 2.076 | 1.853 | 2.1 | 4.0 | -8.2 | 0.1 |
| H20 | 0.056 | 1.444 | -1.097 | -0.012 | 1.481 | -1.126 | -26.8 | -14.3 | -49.4 | 1.4 |
| H21 | 0.806 | 2.766 | -0.291 | 0.780 | 2.800 | -0.283 | 0.2 | 7.6 | -4.4 | 0.1 |
| H22 | 2.598 | 1.337 | 0.285 | 2.611 | 1.430 | 0.261 | 54.8 | 37.1 | 12.4 | 1.9 |
| H23 | 2.952 | 0.111 | -2.859 | 2.921 | 0.221 | -2.865 | -4.6 | 44.3 | 42.0 | 2.4 |
| H24 | 1.788 | 0.286 | 2.115 | 1.790 | 0.282 | 2.111 | -9.0 | -12.3 | -23.6 | 0.1 |
| H25 | 1.645 | -1.150 | 1.073 | 1.693 | -1.118 | 1.046 | 4.3 | 5.1 | -7.1 | 0.3 |

Sum of the work: 33.9 kcal/mol. Energy above the relaxed shape: 34.1 kcal/mol